# Vibrations of C#C[C@@]1(CCl)S[C@@](CS)(CN[C@H]2CCCCS2)C[C@H]1NC, C15H25ClN2S3 (computed, gas phase, harmonic)

Vibrational wavenumbers, cm⁻¹: 12, 23, 27, 39, 60, 69, 84, 87, 112, 114, 121, 153, 168, 179, 186, 212, 220, 227, 240, 248, 255, 282, 318, 326, 347, 373, 383, 392, 398, 432, 449, 457, 483, 488, 520, 588, 608, 640, 652, 662, 667, 693, 697, 723, 773, 783, 791, 800, 821, 835, 852, 874, 897, 939, 956, 975, 981, 988, 1018, 1025, 1045, 1056, 1078, 1093, 1103, 1107, 1129, 1138, 1149, 1162, 1173, 1184, 1193, 1202, 1225, 1233, 1247, 1259, 1264, 1272, 1286, 1302, 1310, 1324, 1331, 1335, 1346, 1356, 1379, 1387, 1389, 1395, 1411, 1451, 1460, 1469, 1471, 1480, 1488, 1488, 1493, 1499, 1501, 1504, 1506, 1528, 2161, 2707, 2986, 3006, 3019, 3023, 3029, 3032, 3035, 3036, 3063, 3074, 3075, 3076, 3079, 3081, 3083, 3096, 3098, 3105, 3127, 3140, 3164, 3459, 3486, 3516
Zero-point energy: 1008.9 kJ/mol
Entropy at 298.15 K (vibrations below 60 cm^-1 counted as 60): 687.9 J/(mol K)
Rotational constants (GHz): 0.377, 0.111, 0.104